Relaxed molecules: calculated positions (Å); atoms in the order of the SMILES, hydrogens last

atom,x (Å),y (Å),z (Å)
O1,-2.150,0.209,0.427
C2,-1.144,1.084,0.137
C3,0.106,0.662,-0.082
C4,0.503,-0.730,-0.032
C5,1.756,-1.114,-0.262
F6,2.112,-2.407,-0.213
H7,-2.968,0.695,0.538
H8,-1.408,2.132,0.095
H9,0.850,1.413,-0.304
H10,-0.242,-1.480,0.198
H11,2.584,-0.464,-0.500

Bonds of each atom but hydrogen, with their lengths:
O1: C2 1.364, H7 0.958
C2: O1 1.364, C3 1.337, H8 1.082
C3: C2 1.337, C4 1.448, H9 1.080
C4: C3 1.448, C5 1.331, H10 1.082
C5: C4 1.331, F6 1.342, H11 1.079
F6: C5 1.342

Double bonds: C2=C3, C4=C5

SMILES: O/C=C\C=C\F

atom,x (Å),y (Å),z (Å)
O1,-0.138,1.827,-1.921
C2,-0.315,1.706,-0.750
O3,-1.127,2.529,-0.038
C4,-1.090,2.186,1.356
C5,-0.660,0.729,1.371
Br6,0.121,0.217,3.059
C7,0.302,0.665,0.195
C8,0.492,-0.662,-0.423
C9,1.588,-1.396,-0.729
C10,1.106,-2.599,-1.340
C11,-0.243,-2.496,-1.354
O12,-0.641,-1.320,-0.796
H13,-2.076,2.353,1.773
H14,-0.359,2.817,1.863
H15,-1.502,0.063,1.211
H16,1.278,1.055,0.494
H17,2.610,-1.114,-0.547
H18,1.686,-3.421,-1.716
H19,-1.030,-3.138,-1.704

Bonds of each atom but hydrogen, with their lengths:
O1: C2 1.190
C2: O1 1.190, O3 1.358, C7 1.535
O3: C2 1.358, C4 1.436
C4: O3 1.436, C5 1.519, H13 1.084, H14 1.091
C5: C4 1.519, Br6 1.929, C7 1.521, H15 1.085
Br6: C5 1.929
C7: C2 1.535, C5 1.521, C8 1.476, H16 1.093
C8: C7 1.476, C9 1.354, O12 1.362
C9: C8 1.354, C10 1.433, H17 1.076
C10: C9 1.433, C11 1.353, H18 1.074
C11: C10 1.353, O12 1.361, H19 1.074
O12: C8 1.362, C11 1.361

Double bond: O1=C2
Aromatic bonds: C8:C9, C8:O12, C9:C10, C10:C11, C11:O12

SMILES: O=C1OC[C@H](Br)[C@H]1c1ccco1

atom,x (Å),y (Å),z (Å)
C1,-0.673,1.557,-2.959
C2,0.284,1.174,-2.118
C3,0.072,0.244,-0.954
C4,0.138,1.017,0.355
C5,0.050,0.105,1.582
C6,1.247,-0.790,1.705
C7,1.195,-2.115,1.589
C8,-0.122,0.960,2.817
F9,-0.261,0.188,3.925
F10,0.979,1.739,3.019
O11,-1.182,-0.406,-0.992
C12,-1.192,-1.517,-1.867
H13,-0.465,2.250,-3.761
H14,-1.682,1.186,-2.856
H15,1.292,1.559,-2.228
H16,0.867,-0.514,-0.957
H17,-0.690,1.729,0.359
H18,1.063,1.594,0.386
H19,-0.851,-0.503,1.497
H20,2.198,-0.299,1.882
H21,0.257,-2.625,1.419
H22,2.087,-2.720,1.668
H23,-0.986,1.621,2.758
H24,-0.481,-2.277,-1.532
H25,-0.944,-1.226,-2.889
H26,-2.197,-1.931,-1.844

Bonds of each atom but hydrogen, with their lengths:
C1: C2 1.330, H13 1.080, H14 1.080
C2: C1 1.330, C3 1.505, H15 1.085
C3: C2 1.505, C4 1.522, O11 1.413, H16 1.098
C4: C3 1.522, C5 1.531, H17 1.092, H18 1.091
C5: C4 1.531, C6 1.500, C8 1.512, H19 1.090
C6: C5 1.500, C7 1.331, H20 1.085
C7: C6 1.331, H21 1.081, H22 1.081
C8: C5 1.512, F9 1.358, F10 1.364, H23 1.089
F9: C8 1.358
F10: C8 1.364
O11: C3 1.413, C12 1.414
C12: O11 1.414, H24 1.093, H25 1.091, H26 1.087

Double bonds: C1=C2, C6=C7

SMILES: C=C[C@@H](C[C@@H](C=C)C(F)F)OC